Enthalpies of isomers, computed (gas phase, 298.15 K)

C6H11OP (±0.8 kJ/mol):

isomer          relative enthalpy (kJ/mol)
CP(C)/C=C/CC=O  0.0
CP(C)/C=C\CC=O  0.4

C6H12BrNSi (±1.7 kJ/mol):

isomer                     relative enthalpy (kJ/mol)
C[Si](C)(C)[C@@H](Br)CC#N  0.0
C[Si](C)(C)/N=C/C=C\Br     36.0